**Conformers (computed, gas phase, atoms numbered as in the SMILES, hydrogens last, from a machine-learned potential, ±0.4 kJ/mol)**

**c1ccc2c(c1)CC[C@@H](CN[C@@H]1CC[C@@H]3NCCC[C@@H]31)C2**

{"conformer": "1", "shape": "C8-C9-C10-N11 -66°; C9-C10-N11-C12 179°; C10-N11-C12-C13 -178°; C14 on C15 axial; C12 on C20 equatorial", "relative_energy_kj_per_mol": 0.0}
{"conformer": "2", "shape": "C8-C9-C10-N11 61°; C9-C10-N11-C12 177°; C10-N11-C12-C13 -178°; C14 on C15 axial; C12 on C20 equatorial", "relative_energy_kj_per_mol": 1.2}
{"conformer": "3", "shape": "C8-C9-C10-N11 176°; C9-C10-N11-C12 71°; C10-N11-C12-C13 180°; C14 on C15 axial; C12 on C20 equatorial", "relative_energy_kj_per_mol": 1.5}
{"conformer": "4", "shape": "C8-C9-C10-N11 -54°; C9-C10-N11-C12 -177°; C10-N11-C12-C13 -69°; C14 on C15 axial; C12 on C20 equatorial", "relative_energy_kj_per_mol": 2.3}
{"conformer": "5", "shape": "C8-C9-C10-N11 -69°; C9-C10-N11-C12 -178°; C10-N11-C12-C13 -65°; C14 on C15 axial; C12 on C20 equatorial", "relative_energy_kj_per_mol": 4.3}

**c1ccc2c(c1)CC[C@@H](CN[C@@H]1CC[C@@H]3NCCC[C@H]31)C2**

{"conformer": "1", "shape": "C8-C9-C10-N11 -180°; C9-C10-N11-C12 -179°; C10-N11-C12-C13 -65°; C14 on C15 equatorial; C12 on C20 equatorial", "relative_energy_kj_per_mol": 0.0}
{"conformer": "2", "shape": "C8-C9-C10-N11 58°; C9-C10-N11-C12 -174°; C10-N11-C12-C13 -64°; C14 on C15 equatorial; C12 on C20 equatorial", "relative_energy_kj_per_mol": 3.2}
{"conformer": "3", "shape": "C8-C9-C10-N11 59°; C9-C10-N11-C12 -176°; C10-N11-C12-C13 -155°; C14 on C15 equatorial; C12 on C20 equatorial", "relative_energy_kj_per_mol": 6.0}
{"conformer": "4", "shape": "C8-C9-C10-N11 -179°; C9-C10-N11-C12 -123°; C10-N11-C12-C13 -69°; C14 on C15 equatorial; C12 on C20 equatorial", "relative_energy_kj_per_mol": 7.4}
{"conformer": "5", "shape": "C8-C9-C10-N11 54°; C9-C10-N11-C12 168°; C10-N11-C12-C13 -164°; C14 on C15 equatorial; C12 on C20 equatorial", "relative_energy_kj_per_mol": 7.6}